Calculated bond strengths (gas phase, 298.15 K, machine-learned potential, ±0.4 kcal/mol)

CC([SiH3])C(=O)O

| bond | radicals formed | bond dissociation enthalpy (kcal/mol) |
| --- | --- | --- |
| C-C | methyl radical, [CH3] + O=C(O)[CH][SiH3] | 83.9 |
| C-Si | C[CH]C(=O)O + [SiH3] | 78.1 |
| C-C | C[CH][SiH3] + O=[C]O | 89.7 |
| C-O | CC([SiH3])[C]=O + hydroxyl radical, [OH] | 108.8 |
| C-H | [CH2]C([SiH3])C(=O)O + hydrogen atom, [H] | 99.5 |
| C-H | C[C]([SiH3])C(=O)O + hydrogen atom, [H] | 91.8 |
| Si-H | CC([SiH2])C(=O)O + hydrogen atom, [H] | 92.8 |
| O-H | CC([SiH3])C([O])=O + hydrogen atom, [H] | 109.4 |

C#Cc1cc(N)[nH]n1

| bond | radicals formed | bond dissociation enthalpy (kcal/mol) |
| --- | --- | --- |
| C-C | [C]#C + Nc1c[c]n[nH]1 | 142.9 |
| C-N | C#Cc1c[c][nH]n1 + amino radical, [NH2] | 109.0 |
| C-H | [C]#Cc1cc(N)[nH]n1 + hydrogen atom, [H] | 130.3 |
| C-H | C#Cc1[c]c(N)[nH]n1 + hydrogen atom, [H] | 121.4 |
| N-H | C#Cc1cc([NH])[nH]n1 + hydrogen atom, [H] | 84.7 |
| N-H | C#CC1=N[N]C(N)=C1 + hydrogen atom, [H] | 89.1 |

CSCCCCN

| bond | radicals formed | bond dissociation enthalpy (kcal/mol) |
| --- | --- | --- |
| C-S | methyl radical, [CH3] + NCCCC[S] | 73.2 |
| C-S | C[S] + [CH2]CCCN | 73.1 |
| C-C | [CH2]SC + [CH2]CCN | 81.6 |
| C-C | [CH2]CSC + [CH2]CN | 88.4 |
| C-C | [CH2]CCSC + [CH2]N | 82.0 |
| C-N | [CH2]CCCSC + amino radical, [NH2] | 85.6 |
| C-H | [CH2]SCCCCN + hydrogen atom, [H] | 93.2 |
| C-H | CS[CH]CCCN + hydrogen atom, [H] | 92.8 |
| C-H | CSC[CH]CCN + hydrogen atom, [H] | 97.5 |
| C-H | CSCC[CH]CN + hydrogen atom, [H] | 99.1 |
| C-H | CSCCC[CH]N + hydrogen atom, [H] | 92.3 |
| N-H | CSCCCC[NH] + hydrogen atom, [H] | 99.4 |

CSC(O)CC(F)(F)F

| bond | radicals formed | bond dissociation enthalpy (kcal/mol) |
| --- | --- | --- |
| C-S | methyl radical, [CH3] + OC([S])CC(F)(F)F | 75.5 |
| C-S | C[S] + O[CH]CC(F)(F)F | 69.2 |
| C-O | CS[CH]CC(F)(F)F + hydroxyl radical, [OH] | 88.0 |
| C-C | CS[CH]O + [CH2]C(F)(F)F | 85.0 |
| C-C | [CH2]C(O)SC + F[C](F)F | 98.5 |
| C-F | CSC(O)C[C](F)F + fluorine atom, [F] | 126.2 |
| C-H | [CH2]SC(O)CC(F)(F)F + hydrogen atom, [H] | 95.2 |
| C-H | CS[C](O)CC(F)(F)F + hydrogen atom, [H] | 90.9 |
| O-H | CSC([O])CC(F)(F)F + hydrogen atom, [H] | 103.1 |
| C-H | CSC(O)[CH]C(F)(F)F + hydrogen atom, [H] | 101.1 |